Bond dissociation enthalpy by substituent (computed, gas phase, 298.15 K, ±0.5 kcal/mol)

{"substituent": "tert-butyl", "molecule": "COC(=O)c1cc(C(C)(C)C)on1", "product": "COC(=O)c1[c]c(C(C)(C)C)on1 + [H]", "bond_dissociation_enthalpy_kcal_per_mol": 122.4}
{"substituent": "phenyl", "molecule": "COC(=O)c1cc(-c2ccccc2)on1", "product": "COC(=O)c1[c]c(-c2ccccc2)on1 + [H]", "bond_dissociation_enthalpy_kcal_per_mol": 122.5}
{"substituent": "cyclopropyl", "molecule": "COC(=O)c1cc(C2CC2)on1", "product": "COC(=O)c1[c]c(C2CC2)on1 + [H]", "bond_dissociation_enthalpy_kcal_per_mol": 122.5}
{"substituent": "isopropyl", "molecule": "COC(=O)c1cc(C(C)C)on1", "product": "COC(=O)c1[c]c(C(C)C)on1 + [H]", "bond_dissociation_enthalpy_kcal_per_mol": 122.5}
{"substituent": "ethyl", "molecule": "CCc1cc(C(=O)OC)no1", "product": "CCc1[c]c(C(=O)OC)no1 + [H]", "bond_dissociation_enthalpy_kcal_per_mol": 122.7}
{"substituent": "methyl", "molecule": "COC(=O)c1cc(C)on1", "product": "COC(=O)c1[c]c(C)on1 + [H]", "bond_dissociation_enthalpy_kcal_per_mol": 122.7}
{"substituent": "aminomethyl", "molecule": "COC(=O)c1cc(CN)on1", "product": "COC(=O)c1[c]c(CN)on1 + [H]", "bond_dissociation_enthalpy_kcal_per_mol": 122.7}
{"substituent": "benzyl", "molecule": "COC(=O)c1cc(Cc2ccccc2)on1", "product": "COC(=O)c1[c]c(Cc2ccccc2)on1 + [H]", "bond_dissociation_enthalpy_kcal_per_mol": 122.7}
{"substituent": "dimethylamino", "molecule": "COC(=O)c1cc(N(C)C)on1", "product": "COC(=O)c1[c]c(N(C)C)on1 + [H]", "bond_dissociation_enthalpy_kcal_per_mol": 122.8}
{"substituent": "vinyl", "molecule": "C=Cc1cc(C(=O)OC)no1", "product": "C=Cc1[c]c(C(=O)OC)no1 + [H]", "bond_dissociation_enthalpy_kcal_per_mol": 122.8}
{"substituent": "methylthio", "molecule": "COC(=O)c1cc(SC)on1", "product": "COC(=O)c1[c]c(SC)on1 + [H]", "bond_dissociation_enthalpy_kcal_per_mol": 122.9}
{"substituent": "H", "molecule": "COC(=O)c1ccon1", "product": "COC(=O)c1[c]con1 + [H]", "bond_dissociation_enthalpy_kcal_per_mol": 123.0}
{"substituent": "hydroxymethyl", "molecule": "COC(=O)c1cc(CO)on1", "product": "COC(=O)c1[c]c(CO)on1 + [H]", "bond_dissociation_enthalpy_kcal_per_mol": 123.1}
{"substituent": "methoxy", "molecule": "COC(=O)c1cc(OC)on1", "product": "COC(=O)c1[c]c(OC)on1 + [H]", "bond_dissociation_enthalpy_kcal_per_mol": 123.2}
{"substituent": "amino", "molecule": "COC(=O)c1cc(N)on1", "product": "COC(=O)c1[c]c(N)on1 + [H]", "bond_dissociation_enthalpy_kcal_per_mol": 123.2}
{"substituent": "ethynyl", "molecule": "C#Cc1cc(C(=O)OC)no1", "product": "C#Cc1[c]c(C(=O)OC)no1 + [H]", "bond_dissociation_enthalpy_kcal_per_mol": 123.4}
{"substituent": "acetoxy", "molecule": "COC(=O)c1cc(OC(C)=O)on1", "product": "COC(=O)c1[c]c(OC(C)=O)on1 + [H]", "bond_dissociation_enthalpy_kcal_per_mol": 123.6}
{"substituent": "bromo", "molecule": "COC(=O)c1cc(Br)on1", "product": "COC(=O)c1[c]c(Br)on1 + [H]", "bond_dissociation_enthalpy_kcal_per_mol": 123.9}
{"substituent": "methoxycarbonyl", "molecule": "COC(=O)c1cc(C(=O)OC)on1", "product": "COC(=O)c1[c]c(C(=O)OC)on1 + [H]", "bond_dissociation_enthalpy_kcal_per_mol": 123.9}
{"substituent": "carboxy", "molecule": "COC(=O)c1cc(C(=O)O)on1", "product": "COC(=O)c1[c]c(C(=O)O)on1 + [H]", "bond_dissociation_enthalpy_kcal_per_mol": 123.9}
{"substituent": "acetyl", "molecule": "COC(=O)c1cc(C(C)=O)on1", "product": "COC(=O)c1[c]c(C(C)=O)on1 + [H]", "bond_dissociation_enthalpy_kcal_per_mol": 124.0}
{"substituent": "chloro", "molecule": "COC(=O)c1cc(Cl)on1", "product": "COC(=O)c1[c]c(Cl)on1 + [H]", "bond_dissociation_enthalpy_kcal_per_mol": 124.0}
{"substituent": "formyl", "molecule": "COC(=O)c1cc(C=O)on1", "product": "COC(=O)c1[c]c(C=O)on1 + [H]", "bond_dissociation_enthalpy_kcal_per_mol": 124.0}
{"substituent": "cyano", "molecule": "COC(=O)c1cc(C#N)on1", "product": "COC(=O)c1[c]c(C#N)on1 + [H]", "bond_dissociation_enthalpy_kcal_per_mol": 124.1}
{"substituent": "trifluoromethyl", "molecule": "COC(=O)c1cc(C(F)(F)F)on1", "product": "COC(=O)c1[c]c(C(F)(F)F)on1 + [H]", "bond_dissociation_enthalpy_kcal_per_mol": 124.1}
{"substituent": "acetamido", "molecule": "COC(=O)c1cc(NC(C)=O)on1", "product": "COC(=O)c1[c]c(NC(C)=O)on1 + [H]", "bond_dissociation_enthalpy_kcal_per_mol": 124.2}
{"substituent": "hydroxy", "molecule": "COC(=O)c1cc(O)on1", "product": "COC(=O)c1[c]c(O)on1 + [H]", "bond_dissociation_enthalpy_kcal_per_mol": 124.2}
{"substituent": "carbamoyl", "molecule": "COC(=O)c1cc(C(N)=O)on1", "product": "COC(=O)c1[c]c(C(N)=O)on1 + [H]", "bond_dissociation_enthalpy_kcal_per_mol": 124.2}
{"substituent": "fluoro", "molecule": "COC(=O)c1cc(F)on1", "product": "COC(=O)c1[c]c(F)on1 + [H]", "bond_dissociation_enthalpy_kcal_per_mol": 124.5}
{"substituent": "methylsulfonyl", "molecule": "COC(=O)c1cc(S(C)(=O)=O)on1", "product": "COC(=O)c1[c]c(S(C)(=O)=O)on1 + [H]", "bond_dissociation_enthalpy_kcal_per_mol": 124.6}
{"substituent": "nitro", "molecule": "COC(=O)c1cc([N+](=O)[O-])on1", "product": "COC(=O)c1[c]c([N+](=O)[O-])on1 + [H]", "bond_dissociation_enthalpy_kcal_per_mol": 124.8}

{"substituent": "H", "molecule": "CC(=O)c1ccccc1", "product": "CC(=O)c1[c]cccc1 + [H]", "bond_dissociation_enthalpy_kcal_per_mol": 111.8}
{"substituent": "ethyl", "molecule": "CCc1cccc(C(C)=O)c1", "product": "CCc1cc[c]c(C(C)=O)c1 + [H]", "bond_dissociation_enthalpy_kcal_per_mol": 112.1}
{"substituent": "methyl", "molecule": "CC(=O)c1cccc(C)c1", "product": "CC(=O)c1[c]ccc(C)c1 + [H]", "bond_dissociation_enthalpy_kcal_per_mol": 112.1}
{"substituent": "chloromethyl", "molecule": "CC(=O)c1cccc(CCl)c1", "product": "CC(=O)c1[c]ccc(CCl)c1 + [H]", "bond_dissociation_enthalpy_kcal_per_mol": 112.1}
{"substituent": "methoxycarbonyl", "molecule": "COC(=O)c1cccc(C(C)=O)c1", "product": "COC(=O)c1cc[c]c(C(C)=O)c1 + [H]", "bond_dissociation_enthalpy_kcal_per_mol": 112.5}
{"substituent": "methylthio", "molecule": "CSc1cccc(C(C)=O)c1", "product": "CSc1cc[c]c(C(C)=O)c1 + [H]", "bond_dissociation_enthalpy_kcal_per_mol": 112.6}
{"substituent": "trifluoromethyl", "molecule": "CC(=O)c1cccc(C(F)(F)F)c1", "product": "CC(=O)c1[c]ccc(C(F)(F)F)c1 + [H]", "bond_dissociation_enthalpy_kcal_per_mol": 112.6}
{"substituent": "fluoro", "molecule": "CC(=O)c1cccc(F)c1", "product": "CC(=O)c1[c]ccc(F)c1 + [H]", "bond_dissociation_enthalpy_kcal_per_mol": 112.9}
{"substituent": "hydroxy", "molecule": "CC(=O)c1cccc(O)c1", "product": "CC(=O)c1[c]ccc(O)c1 + [H]", "bond_dissociation_enthalpy_kcal_per_mol": 113.0}

{"substituent": "2-furyl", "molecule": "[SiH3]Cc1ccco1", "product": "[SiH3] + [CH2]c1ccco1", "bond_dissociation_enthalpy_kcal_per_mol": 71.4}
{"substituent": "vinyl", "molecule": "C=CC[SiH3]", "product": "[CH2]C=C + [SiH3]", "bond_dissociation_enthalpy_kcal_per_mol": 72.2}
{"substituent": "4-aminophenyl", "molecule": "Nc1ccc(C[SiH3])cc1", "product": "[CH2]c1ccc(N)cc1 + [SiH3]", "bond_dissociation_enthalpy_kcal_per_mol": 73.8}
{"substituent": "4-methoxyphenyl", "molecule": "COc1ccc(C[SiH3])cc1", "product": "[CH2]c1ccc(OC)cc1 + [SiH3]", "bond_dissociation_enthalpy_kcal_per_mol": 74.4}
{"substituent": "4-cyanophenyl", "molecule": "N#Cc1ccc(C[SiH3])cc1", "product": "[CH2]c1ccc(C#N)cc1 + [SiH3]", "bond_dissociation_enthalpy_kcal_per_mol": 74.6}
{"substituent": "dimethylamino", "molecule": "CN(C)C[SiH3]", "product": "[CH2]N(C)C + [SiH3]", "bond_dissociation_enthalpy_kcal_per_mol": 74.6}
{"substituent": "4-nitrophenyl", "molecule": "O=[N+]([O-])c1ccc(C[SiH3])cc1", "product": "[CH2]c1ccc([N+](=O)[O-])cc1 + [SiH3]", "bond_dissociation_enthalpy_kcal_per_mol": 74.7}
{"substituent": "4-chlorophenyl", "molecule": "[SiH3]Cc1ccc(Cl)cc1", "product": "[SiH3] + [CH2]c1ccc(Cl)cc1", "bond_dissociation_enthalpy_kcal_per_mol": 74.7}
{"substituent": "4-fluorophenyl", "molecule": "Fc1ccc(C[SiH3])cc1", "product": "[CH2]c1ccc(F)cc1 + [SiH3]", "bond_dissociation_enthalpy_kcal_per_mol": 75.0}
{"substituent": "4-(trifluoromethyl)phenyl", "molecule": "FC(F)(F)c1ccc(C[SiH3])cc1", "product": "[CH2]c1ccc(C(F)(F)F)cc1 + [SiH3]", "bond_dissociation_enthalpy_kcal_per_mol": 75.2}
{"substituent": "amino", "molecule": "NC[SiH3]", "product": "[CH2]N + [SiH3]", "bond_dissociation_enthalpy_kcal_per_mol": 75.6}
{"substituent": "propynyl", "molecule": "CC#CC[SiH3]", "product": "[CH2]C#CC + [SiH3]", "bond_dissociation_enthalpy_kcal_per_mol": 75.8}
{"substituent": "4-pyridyl", "molecule": "[SiH3]Cc1ccncc1", "product": "[SiH3] + [CH2]c1ccncc1", "bond_dissociation_enthalpy_kcal_per_mol": 76.2}
{"substituent": "acetamido", "molecule": "CC(=O)NC[SiH3]", "product": "[CH2]NC(C)=O + [SiH3]", "bond_dissociation_enthalpy_kcal_per_mol": 76.5}
{"substituent": "methoxy", "molecule": "COC[SiH3]", "product": "[CH2]OC + [SiH3]", "bond_dissociation_enthalpy_kcal_per_mol": 78.5}
{"substituent": "formyl", "molecule": "O=CC[SiH3]", "product": "[CH2]C=O + [SiH3]", "bond_dissociation_enthalpy_kcal_per_mol": 80.6}
{"substituent": "acetoxy", "molecule": "CC(=O)OC[SiH3]", "product": "[CH2]OC(C)=O + [SiH3]", "bond_dissociation_enthalpy_kcal_per_mol": 81.4}
{"substituent": "fluoro", "molecule": "FC[SiH3]", "product": "[CH2]F + [SiH3]", "bond_dissociation_enthalpy_kcal_per_mol": 81.9}
{"substituent": "acetyl", "molecule": "CC(=O)C[SiH3]", "product": "[CH2]C(C)=O + [SiH3]", "bond_dissociation_enthalpy_kcal_per_mol": 82.0}
{"substituent": "trifluoromethoxy", "molecule": "FC(F)(F)OC[SiH3]", "product": "[CH2]OC(F)(F)F + [SiH3]", "bond_dissociation_enthalpy_kcal_per_mol": 82.8}
{"substituent": "carboxy", "molecule": "O=C(O)C[SiH3]", "product": "[CH2]C(=O)O + [SiH3]", "bond_dissociation_enthalpy_kcal_per_mol": 82.9}
{"substituent": "methoxycarbonyl", "molecule": "COC(=O)C[SiH3]", "product": "[CH2]C(=O)OC + [SiH3]", "bond_dissociation_enthalpy_kcal_per_mol": 83.7}
{"substituent": "carbamoyl", "molecule": "NC(=O)C[SiH3]", "product": "[CH2]C(N)=O + [SiH3]", "bond_dissociation_enthalpy_kcal_per_mol": 83.7}
{"substituent": "oxiranyl", "molecule": "[SiH3]CC1CO1", "product": "[SiH3] + [CH2]C1CO1", "bond_dissociation_enthalpy_kcal_per_mol": 84.0}
{"substituent": "methyl", "molecule": "CC[SiH3]", "product": "[CH2]C + [SiH3]", "bond_dissociation_enthalpy_kcal_per_mol": 84.8}
{"substituent": "bromo", "molecule": "[SiH3]CBr", "product": "[SiH3] + [CH2]Br", "bond_dissociation_enthalpy_kcal_per_mol": 85.2}
{"substituent": "isopropyl", "molecule": "CC(C)C[SiH3]", "product": "[CH2]C(C)C + [SiH3]", "bond_dissociation_enthalpy_kcal_per_mol": 85.4}
{"substituent": "tert-butyl", "molecule": "CC(C)(C)C[SiH3]", "product": "[CH2]C(C)(C)C + [SiH3]", "bond_dissociation_enthalpy_kcal_per_mol": 85.5}
{"substituent": "carboxymethyl", "molecule": "O=C(O)CC[SiH3]", "product": "[CH2]CC(=O)O + [SiH3]", "bond_dissociation_enthalpy_kcal_per_mol": 85.6}
{"substituent": "allyl", "molecule": "C=CCC[SiH3]", "product": "[CH2]CC=C + [SiH3]", "bond_dissociation_enthalpy_kcal_per_mol": 85.7}
{"substituent": "2-oxopropyl", "molecule": "CC(=O)CC[SiH3]", "product": "[CH2]CC(C)=O + [SiH3]", "bond_dissociation_enthalpy_kcal_per_mol": 85.7}
{"substituent": "2-hydroxyethyl", "molecule": "OCCC[SiH3]", "product": "[CH2]CCO + [SiH3]", "bond_dissociation_enthalpy_kcal_per_mol": 85.7}
{"substituent": "benzyl", "molecule": "[SiH3]CCc1ccccc1", "product": "[SiH3] + [CH2]Cc1ccccc1", "bond_dissociation_enthalpy_kcal_per_mol": 85.9}
{"substituent": "hydroxymethyl", "molecule": "OCC[SiH3]", "product": "[CH2]CO + [SiH3]", "bond_dissociation_enthalpy_kcal_per_mol": 85.9}
{"substituent": "cyanomethyl", "molecule": "N#CCC[SiH3]", "product": "[CH2]CC#N + [SiH3]", "bond_dissociation_enthalpy_kcal_per_mol": 86.1}
{"substituent": "aminomethyl", "molecule": "NCC[SiH3]", "product": "[CH2]CN + [SiH3]", "bond_dissociation_enthalpy_kcal_per_mol": 86.2}
{"substituent": "methoxymethyl", "molecule": "COCC[SiH3]", "product": "[CH2]COC + [SiH3]", "bond_dissociation_enthalpy_kcal_per_mol": 86.8}
{"substituent": "methylsulfinyl", "molecule": "CS(=O)C[SiH3]", "product": "[CH2]S(C)=O + [SiH3]", "bond_dissociation_enthalpy_kcal_per_mol": 87.0}
{"substituent": "difluoromethyl", "molecule": "FC(F)C[SiH3]", "product": "[CH2]C(F)F + [SiH3]", "bond_dissociation_enthalpy_kcal_per_mol": 88.4}
{"substituent": "trifluoromethyl", "molecule": "FC(F)(F)C[SiH3]", "product": "[CH2]C(F)(F)F + [SiH3]", "bond_dissociation_enthalpy_kcal_per_mol": 89.3}